## Conformers (calculated, gas phase, atoms numbered as in the SMILES, hydrogens last, ±0.4 kJ/mol)

### C[C@@H]1C[C@@H]2C[C@@H](CO)S[C@@H]2C1

| conformer | shape | ΔE (kJ/mol) |
| --- | --- | --- |
| 1 | C5-C6-C7-O8 57°; C6-C7-O8-H24 49° | 0.0 |
| 2 | C5-C6-C7-O8 174°; C6-C7-O8-H24 -56° | 1.0 |
| 3 | C5-C6-C7-O8 -63°; C6-C7-O8-H24 -71° | 7.0 |
| 4 | C5-C6-C7-O8 -67°; C6-C7-O8-H24 71° | 7.5 |
| 5 | C5-C6-C7-O8 55°; C6-C7-O8-H24 169° | 12.6 |

### C[C@@H]1C[C@@H]2C[C@@H](CO)S[C@H]2C1

| conformer | shape | ΔE (kJ/mol) |
| --- | --- | --- |
| 1 | C5-C6-C7-O8 58°; C6-C7-O8-H24 56° | 0.0 |
| 2 | C5-C6-C7-O8 172°; C6-C7-O8-H24 -64° | 3.2 |
| 3 | C5-C6-C7-O8 -66°; C6-C7-O8-H24 -69° | 6.7 |
| 4 | C5-C6-C7-O8 -72°; C6-C7-O8-H24 72° | 9.4 |
| 5 | C5-C6-C7-O8 49°; C6-C7-O8-H24 170° | 13.9 |

### C[C@@H]1C[C@@H]2C[C@H](CO)S[C@@H]2C1

| conformer | shape | ΔE (kJ/mol) |
| --- | --- | --- |
| 1 | C5-C6-C7-O8 -57°; C6-C7-O8-H24 -51° | 0.0 |
| 2 | C5-C6-C7-O8 -176°; C6-C7-O8-H24 54° | 2.8 |
| 3 | C5-C6-C7-O8 -178°; C6-C7-O8-H24 68° | 6.3 |
| 4 | C5-C6-C7-O8 -60°; C6-C7-O8-H24 -53° | 9.1 |
| 5 | C5-C6-C7-O8 58°; C6-C7-O8-H24 69° | 9.5 |

### C[C@@H]1C[C@H]2C[C@@H](CO)S[C@@H]2C1

| conformer | shape | ΔE (kJ/mol) |
| --- | --- | --- |
| 1 | C5-C6-C7-O8 62°; C6-C7-O8-H24 55° | 0.0 |
| 2 | C5-C6-C7-O8 179°; C6-C7-O8-H24 -63° | 4.3 |
| 3 | C5-C6-C7-O8 -62°; C6-C7-O8-H24 -177° | 10.3 |
| 4 | C5-C6-C7-O8 -60°; C6-C7-O8-H24 -70° | 10.7 |
| 5 | C5-C6-C7-O8 -173°; C6-C7-O8-H24 -167° | 13.6 |

### Cc1ccc(Cc2cccc(CCO)c2)cc1

| conformer | shape | ΔE (kJ/mol) |
| --- | --- | --- |
| 1 | C4-C5-C6-C7 94°; C5-C6-C7-C8 100°; C10-C11-C12-C13 -88°; C11-C12-C13-O14 -63°; C12-C13-O14-H32 60° | 0.0 |
| 2 | C4-C5-C6-C7 66°; C5-C6-C7-C8 -110°; C10-C11-C12-C13 94°; C11-C12-C13-O14 -62°; C12-C13-O14-H32 60° | 0.6 |
| 3 | C4-C5-C6-C7 121°; C5-C6-C7-C8 127°; C10-C11-C12-C13 97°; C11-C12-C13-O14 -62°; C12-C13-O14-H32 57° | 1.0 |
| 4 | C4-C5-C6-C7 -120°; C5-C6-C7-C8 59°; C10-C11-C12-C13 82°; C11-C12-C13-O14 62°; C12-C13-O14-H32 -57° | 1.2 |
| 5 | C4-C5-C6-C7 105°; C5-C6-C7-C8 -35°; C10-C11-C12-C13 79°; C11-C12-C13-O14 61°; C12-C13-O14-H32 -57° | 1.4 |

### NC[C@@H]1CC[C@@H](S)C1

| conformer | shape | ΔE (kJ/mol) |
| --- | --- | --- |
| 1 | H9-N1-C2-C3 64°; N1-C2-C3-C4 177°; C5-C6-S7-H19 -58° | 0.0 |
| 2 | H9-N1-C2-C3 77°; N1-C2-C3-C4 64°; C5-C6-S7-H19 62° | 0.2 |
| 3 | H9-N1-C2-C3 -177°; N1-C2-C3-C4 -62°; C5-C6-S7-H19 -65° | 0.4 |
| 4 | H9-N1-C2-C3 -168°; N1-C2-C3-C4 63°; C5-C6-S7-H19 -65° | 0.5 |
| 5 | H9-N1-C2-C3 64°; N1-C2-C3-C4 180°; C5-C6-S7-H19 176° | 1.2 |